Computed reaction enthalpies from bond strengths (isolated molecules, 298.15 K, bond dissociation enthalpies in kcal/mol, machine-learned potential, ±0.5 kcal/mol):

CC(C)C(C)C=O + chlorine, ClCl → CC(Cl)C=O + CC(C)Cl
Broken: C-C in CC(C)C(C)C=O 76.3, Cl-Cl in chlorine, ClCl 57.8
Formed: C-Cl in CC(Cl)C=O 73.1, C-Cl in CC(C)Cl 85.3
ΔH = 134.1 - 158.4 = -24.3 kcal/mol

CC(C=O)C(C)(C)C + chlorine, ClCl → CC(C)(C)Cl + CC(Cl)C=O
Broken: C-C in CC(C=O)C(C)(C)C 73.4, Cl-Cl in chlorine, ClCl 57.8
Formed: C-Cl in CC(C)(C)Cl 85.4, C-Cl in CC(Cl)C=O 73.1
ΔH = 131.2 - 158.5 = -27.3 kcal/mol